## Reaction energies (calculated, gas phase, 298.15 K, from a machine-learned potential, ±3 kJ/mol)

| reaction | type | reaction enthalpy (kJ/mol) | ΔG (kJ/mol) |
| --- | --- | --- | --- |
| Cc1nccc(Cl)n1 + O[N+](=O)[O-] ⇌ Cc1nc(Cl)cc([N+](=O)[O-])n1 + O | nitration of the aromatic ring with nitric acid | -107.6 | -102.1 |
| COC(=O)c1nc(C#N)cc(CO)n1 + ClCl ⇌ COC(=O)c1nc(C#N)c(Cl)c(CO)n1 + Cl | chlorination of the aromatic ring | -110.5 | -107.2 |
| CC(=O)C1C=C(c2ccc(C)cc2)C1 + Cl ⇌ CC(=O)C1CC(c2ccc(C)cc2)C1Cl | addition of hydrogen chloride to the C=C bond | -68.0 | -21.6 |
| C=CCC(CO)OC(F)(F)F + Cl ⇌ OCC(CCCCl)OC(F)(F)F | addition of hydrogen chloride to the C=C bond | -59.1 | -12.2 |